# Bonds broken and formed (computed, isolated molecules, 298.15 K, bond dissociation enthalpies in kJ/mol, machine-learned potential, ±2 kJ/mol)

CN(C)CC=C=CC(C)(C)C + Cl (hydrogen chloride) -> CN(C)CC=C=CC(C)(C)Cl + C (methane)
Broken: C-C in CN(C)CC=C=CC(C)(C)C 314.4, Cl-H in Cl (hydrogen chloride) 431.1
Formed: C-Cl in CN(C)CC=C=CC(C)(C)Cl 300.7, C-H in C (methane) 438.0
ΔH = 745.5 - 738.7 = 6.8 kJ/mol